Computed conformers (isolated molecules, atoms numbered as in the SMILES, hydrogens last, machine-learned potential, ±0.1 kcal/mol)

O/N=C(\c1nnns1)[C@@H](COCn1ccnn1)[C@@H]1CO1:

conformer: shape | energy above the lowest (kcal/mol)
1: H21-O1-N2-C3 178°; N2-C3-C4-N5 180°; N2-C3-C9-C10 -99°; C3-C9-C10-O11 -165°; C9-C10-O11-C12 178° | 0.00
2: H21-O1-N2-C3 180°; N2-C3-C4-N5 176°; N2-C3-C9-C10 121°; C3-C9-C10-O11 -57°; C9-C10-O11-C12 179° | 0.86
3: H21-O1-N2-C3 176°; N2-C3-C4-N5 176°; N2-C3-C9-C10 -104°; C3-C9-C10-O11 -167°; C9-C10-O11-C12 75° | 0.89
4: H21-O1-N2-C3 169°; N2-C3-C4-N5 -176°; N2-C3-C9-C10 86°; C3-C9-C10-O11 59°; C9-C10-O11-C12 -138° | 0.98
5: H21-O1-N2-C3 -2°; N2-C3-C4-N5 6°; N2-C3-C9-C10 -28°; C3-C9-C10-O11 -62°; C9-C10-O11-C12 170°; hydrogen bond O1-H···N5 1.75 Å | 2.55

O/N=C(\c1nnns1)[C@@H](COCn1ccnn1)[C@H]1CO1:

1: H21-O1-N2-C3 180°; N2-C3-C4-N5 172°; N2-C3-C9-C10 121°; C3-C9-C10-O11 -53°; C9-C10-O11-C12 165° | 0.00
2: H21-O1-N2-C3 -158°; N2-C3-C4-N5 179°; N2-C3-C9-C10 -27°; C3-C9-C10-O11 -77°; C9-C10-O11-C12 78° | 0.74
3: H21-O1-N2-C3 175°; N2-C3-C4-N5 180°; N2-C3-C9-C10 96°; C3-C9-C10-O11 77°; C9-C10-O11-C12 -137° | 1.36
4: H21-O1-N2-C3 174°; N2-C3-C4-N5 171°; N2-C3-C9-C10 -25°; C3-C9-C10-O11 73°; C9-C10-O11-C12 -115°; hydrogen bond O1-H···N17 2.13 Å | 2.38
5: H21-O1-N2-C3 -178°; N2-C3-C4-N5 179°; N2-C3-C9-C10 -35°; C3-C9-C10-O11 -172°; C9-C10-O11-C12 -177° | 2.43

O/N=C\C#C[C@@](O)(/C=N/O)c1ncn[nH]1:

1: H16-O1-N2-C3 -180°; C5-C6-O7-H18 137°; C5-C6-C8-N9 -126°; C8-N9-O10-H20 179°; C5-C6-C11-N12 -169°; hydrogen bond O7-H···N9 2.04 Å; hydrogen bond N15-H···O1 2.12 Å | 0.00
2: H16-O1-N2-C3 180°; C5-C6-O7-H18 108°; C5-C6-C8-N9 -116°; C8-N9-O10-H20 180°; C5-C6-C11-N12 -65°; hydrogen bond O7-H···N9 2.02 Å | 0.78
3: H16-O1-N2-C3 180°; C5-C6-O7-H18 108°; C5-C6-C8-N9 -116°; C8-N9-O10-H20 179°; C5-C6-C11-N12 -65°; hydrogen bond O7-H···N9 2.02 Å | 0.83
4: H16-O1-N2-C3 180°; C5-C6-O7-H18 111°; C5-C6-C8-N9 -117°; C8-N9-O10-H20 180°; C5-C6-C11-N12 -67°; hydrogen bond O7-H···N9 2.01 Å | 0.96
5: H16-O1-N2-C3 -180°; C5-C6-O7-H18 -90°; C5-C6-C8-N9 96°; C8-N9-O10-H20 -179°; C5-C6-C11-N12 92°; hydrogen bond O7-H···N12 2.15 Å; hydrogen bond N15-H···N9 2.29 Å | 1.19

O/N=C/C#C[C@@]12SC[C@H](O)[C@@H]1SCC[C@@H]2/N=N/c1ccccc1:

1: H24-O1-N2-C3 -180°; C8-C9-O10-H29 -73°; C14-C15-N16-N17 108°; N16-N17-C18-C19 173° | 0.00
2: H24-O1-N2-C3 180°; C8-C9-O10-H29 -73°; C14-C15-N16-N17 110°; N16-N17-C18-C19 7° | 0.23
3: H24-O1-N2-C3 -179°; C8-C9-O10-H29 -73°; C14-C15-N16-N17 105°; N16-N17-C18-C19 -22° | 0.34

O/N=C/C#C[C@@]12SC[C@H](O)[C@@H]1SCC[C@H]2/N=N/c1ccccc1:

1: H24-O1-N2-C3 180°; C8-C9-O10-H29 175°; C14-C15-N16-N17 -98°; N16-N17-C18-C19 176°; C5 on C6 axial; S7 on C6 equatorial; C9 on C11 axial; N16 on C15 equatorial | 0.00
2: H24-O1-N2-C3 -179°; C8-C9-O10-H29 67°; C14-C15-N16-N17 -89°; N16-N17-C18-C19 8°; C5 on C6 axial; S7 on C6 equatorial; C9 on C11 axial; N16 on C15 equatorial | 0.71
3: H24-O1-N2-C3 180°; C8-C9-O10-H29 67°; C14-C15-N16-N17 -82°; N16-N17-C18-C19 -171°; C5 on C6 axial; S7 on C6 equatorial; C9 on C11 axial; N16 on C15 equatorial | 0.74
4: H24-O1-N2-C3 180°; C8-C9-O10-H29 65°; C14-C15-N16-N17 -77°; N16-N17-C18-C19 14°; C5 on C6 axial; S7 on C6 equatorial; C9 on C11 axial; N16 on C15 equatorial | 0.81

O/N=C/C#C[C@@H]1CO[C@@H]1SC1CCCCC1:

1: H17-O1-N2-C3 -180°; O8-C9-S10-C11 -47°; C9-S10-C11-C12 -144°; S10 on C11 equatorial | 0.00
2: H17-O1-N2-C3 -180°; O8-C9-S10-C11 80°; C9-S10-C11-C12 -69°; S10 on C11 equatorial | 1.15
3: H17-O1-N2-C3 -180°; O8-C9-S10-C11 67°; C9-S10-C11-C12 -160°; S10 on C11 equatorial | 1.17
4: H17-O1-N2-C3 180°; O8-C9-S10-C11 67°; C9-S10-C11-C12 -158°; S10 on C11 axial | 1.83
5: H17-O1-N2-C3 -180°; O8-C9-S10-C11 66°; C9-S10-C11-C12 45°; S10 on C11 equatorial | 2.11